## Electron affinities of radicals, calculated (isolated molecules, 298.15 K, ±2 kJ/mol)

radical	anion	electron affinity (kJ/mol)
[C]#Cc1ccc(-c2ccccc2)nc1	[C-]#Cc1ccc(-c2ccccc2)nc1	333